Vibrations of O=C(n1cnc2nccnc21)[C@]12CCC[C@@H]1CNC2, C13H15N5O (calculated, gas phase, harmonic):

Frequencies (harmonic, cm-1): 34, 66, 88, 98, 109, 131, 185, 208, 239, 244, 268, 292, 325, 390, 442, 446, 475, 522, 554, 586, 605, 607, 638, 647, 662, 709, 734, 764, 790, 804, 823, 841, 870, 892, 912, 917, 922, 930, 975, 979, 991, 1013, 1017, 1050, 1074, 1078, 1096, 1118, 1158, 1169, 1178, 1192, 1201, 1210, 1224, 1229, 1254, 1266, 1285, 1299, 1313, 1319, 1327, 1338, 1363, 1367, 1380, 1385, 1405, 1422, 1453, 1493, 1502, 1507, 1512, 1520, 1533, 1538, 1614, 1622, 1773, 2993, 3040, 3058, 3059, 3064, 3079, 3103, 3104, 3131, 3131, 3137, 3187, 3204, 3274, 3570
Zero-point energy: 734 kJ/mol
Entropy at 298.15 K (vibrations below 60 cm^-1 counted as 60): 505.8 J/(mol K)
Rotational constants (GHz): 0.787, 0.285, 0.268